# Conformers (calculated, isolated molecules, atoms numbered as in the SMILES, hydrogens last, from a machine-learned potential, ±0.4 kJ/mol)

## C[C@H]1C[C@H](NN)[C@]2(CN[Si](C)(C)C)NCC[C@@H]2[C@@H]1B(O)O

conformer: shape | relative energy (kJ/mol)
1: C3-C4-N5-N6 59°; C4-N5-N6-H30 151°; C4-C7-C8-N9 -175°; C7-C8-N9-Si10 120°; C8-N9-Si10-C11 -171° | 0.0
2: C3-C4-N5-N6 82°; C4-N5-N6-H30 -154°; C4-C7-C8-N9 -166°; C7-C8-N9-Si10 146°; C8-N9-Si10-C11 -174° | 5.4

## C[C@H]1C[C@@H](NN)[C@@]2(CN[Si](C)(C)C)NCC[C@H]2[C@H]1B(O)O

1: C3-C4-N5-N6 -60°; C4-N5-N6-H30 89°; C4-C7-C8-N9 68°; C7-C8-N9-Si10 166°; C8-N9-Si10-C11 -61° | 0.0
2: C3-C4-N5-N6 -147°; C4-N5-N6-H30 -55°; C4-C7-C8-N9 174°; C7-C8-N9-Si10 -136°; C8-N9-Si10-C11 -179°; C1 on C2 axial; N5 on C4 axial; C8 on C7 axial; N14 on C7 equatorial; C16 on C17 axial; B19 on C18 equatorial; hydrogen bond N6-H···N14 2.09 Å | 5.2
3: C3-C4-N5-N6 -62°; C4-N5-N6-H30 90°; C4-C7-C8-N9 177°; C7-C8-N9-Si10 129°; C8-N9-Si10-C11 -176° | 6.7
4: C3-C4-N5-N6 -60°; C4-N5-N6-H30 -163°; C4-C7-C8-N9 86°; C7-C8-N9-Si10 156°; C8-N9-Si10-C11 65° | 32.4
5: C3-C4-N5-N6 -156°; C4-N5-N6-H30 -81°; C4-C7-C8-N9 70°; C7-C8-N9-Si10 172°; C8-N9-Si10-C11 59°; hydrogen bond N6-H···N14 2.12 Å | 35.9

## C[C@H]1C[C@H](NN)CC[C@H]1CNC(=O)CC#C[C@H]1CC[C@H](P(C)C)C1

1: C3-C4-N5-N6 166°; C4-N5-N6-H33 -30°; C8-C9-C10-N11 -174°; C9-C10-N11-C12 -116°; C10-N11-C12-O13 -2°; C1 on C2 axial; N5 on C4 equatorial; C10 on C9 equatorial | 0.0
2: C3-C4-N5-N6 -69°; C4-N5-N6-H33 150°; C8-C9-C10-N11 -65°; C9-C10-N11-C12 -81°; C10-N11-C12-O13 -3°; C1 on C2 axial; N5 on C4 equatorial; C10 on C9 equatorial | 0.5
3: C3-C4-N5-N6 74°; C4-N5-N6-H33 30°; C8-C9-C10-N11 -64°; C9-C10-N11-C12 103°; C10-N11-C12-O13 1°; C1 on C2 axial; N5 on C4 equatorial; C10 on C9 equatorial | 14.2
4: C3-C4-N5-N6 72°; C4-N5-N6-H33 -155°; C8-C9-C10-N11 -176°; C9-C10-N11-C12 -122°; C10-N11-C12-O13 1°; C1 on C2 axial; N5 on C4 equatorial; C10 on C9 equatorial | 16.7